## Geometry of C=C[C@@]12CCNC[C@H]1CC[C@@H](C=O)CC2, C13H21NO, calculated (gas phase, Å, at the energy minimum)

Rotational constants (GHz): 1.090, 0.389, 0.343

36
C=C[C@@]12CCNC[C@H]1CC[C@@H](C=O)CC2 C13H21NO
C 0.424 2.458 -1.552
C 1.000 1.442 -0.908
C 0.489 0.023 -0.798
C 1.306 -0.865 -1.763
C 2.768 -1.007 -1.361
N 2.938 -1.510 -0.002
C 2.194 -0.708 0.956
C 0.703 -0.510 0.644
C 0.066 0.380 1.717
C -1.362 0.017 2.116
C -2.307 -0.271 0.952
C -3.753 -0.097 1.353
O -4.143 0.258 2.438
C -2.040 0.541 -0.325
C -0.978 -0.087 -1.229
H -0.529 2.369 -2.054
H 0.906 3.424 -1.591
H 1.955 1.639 -0.432
H 1.223 -0.461 -2.775
H 0.854 -1.862 -1.771
H 3.282 -1.681 -2.046
H 3.276 -0.042 -1.426
H 2.605 -2.466 0.038
H 2.284 -1.173 1.939
H 2.686 0.266 1.033
H 0.242 -1.507 0.682
H 0.680 0.343 2.620
H 0.101 1.418 1.379
H -1.785 0.829 2.710
H -1.348 -0.855 2.773
H -2.234 -1.328 0.665
H -4.478 -0.322 0.547
H -1.780 1.567 -0.061
H -2.968 0.596 -0.902
H -1.064 0.331 -2.234
H -1.214 -1.151 -1.330